Bond lengths and angles (calculated, gas phase, atoms numbered as in the SMILES, hydrogens last)

c1ccc(CC[C@@H]2CC[C@@H]3C[C@@]34CCCC[C@H]24)cc1

bond	length (Å)
C1:C2	1.392
C2:C3	1.389
C3:C4	1.397
C4-C5	1.505
C5-C6	1.535
C6-C7	1.531
C7-C8	1.530
C8-C9	1.529
C9-C10	1.522
C10-C11	1.512
C11-C12	1.503
C12-C13	1.511
C13-C14	1.528
C14-C15	1.528
C15-C16	1.529
C16-C17	1.526
C4:C18	1.393
C18:C19	1.392
C19:C1	1.389
C17-C7	1.538
C12-C10	1.504
C17-C12	1.517

angle	value (degrees)
C2-C1-C19	119.5
C1-C2-C3	120.1
C2-C3-C4	120.9
C3-C4-C5	120.2
C3-C4-C18	118.4
C5-C4-C18	121.4
C4-C5-C6	112.9
C5-C6-C7	113.2
C6-C7-C8	113.3
C6-C7-C17	116.2
C8-C7-C17	107.9
C7-C8-C9	113.0
C8-C9-C10	113.1
C9-C10-C11	119.1

CN(Cc1ccc(Cl)cc1)C(=O)C[SiH3]

bond	length (Å)
C1-N2	1.447
N2-C3	1.458
C3-C4	1.507
C4:C5	1.397
C5:C6	1.388
C6:C7	1.390
C7-Cl8	1.732
C7:C9	1.386
C9:C10	1.392
N2-C11	1.359
C11=O12	1.229
C11-C13	1.512
C13-Si14	1.882
C10:C4	1.392

angle	value (degrees)
C1-N2-C3	115.8
C1-N2-C11	124.9
C3-N2-C11	118.5
N2-C3-C4	112.1
C3-C4-C5	119.8
C3-C4-C10	121.2
C5-C4-C10	119.0
C4-C5-C6	120.7
C5-C6-C7	119.2
C6-C7-Cl8	119.4
C6-C7-C9	121.2
Cl8-C7-C9	119.4
C7-C9-C10	118.9
C9-C10-C4	121.0

OB(O)CC[C@@H](Nc1ccc2nccnc2c1)c1ccncn1

bond	length (Å)
O1-B2	1.364
B2-O3	1.364
B2-C4	1.582
C4-C5	1.540
C5-C6	1.539
C6-N7	1.445
N7-C8	1.386
C8:C9	1.427
C9:C10	1.363
C10:C11	1.418
C11:N12	1.355
N12:C13	1.315
C13:C14	1.412
C14:N15	1.314
N15:C16	1.362
C16:C17	1.413
C6-C18	1.517
C18:C19	1.388
C19:C20	1.386
C20:N21	1.335
N21:C22	1.329
C22:N23	1.334
C17:C8	1.378
N23:C18	1.339
C16:C11	1.416

angle	value (degrees)
O1-B2-O3	118.4
O1-B2-C4	118.4
O3-B2-C4	123.3
B2-C4-C5	117.3
C4-C5-C6	117.9
C5-C6-N7	111.5
C5-C6-C18	111.3
N7-C6-C18	113.0
C6-N7-C8	120.2
N7-C8-C9	117.1
N7-C8-C17	123.6
C9-C8-C17	119.2
C8-C9-C10	121.4
C9-C10-C11	120.3

c1nncc(OCC2CCCCC2)n1

bond	length (Å)
C1:N2	1.317
N2:N3	1.350
N3:C4	1.311
C4:C5	1.413
C5-O6	1.327
O6-C7	1.441
C7-C8	1.515
C8-C9	1.531
C9-C10	1.526
C10-C11	1.525
C11-C12	1.525
C12-C13	1.528
C5:N14	1.311
N14:C1	1.348
C13-C8	1.532

angle	value (degrees)
N2-C1-N14	127.8
C1-N2-N3	117.4
N2-N3-C4	118.7
N3-C4-C5	121.3
C4-C5-O6	117.3
C4-C5-N14	120.9
O6-C5-N14	121.8
C5-O6-C7	116.6
O6-C7-C8	107.4
C7-C8-C9	112.6
C7-C8-C13	110.1
C9-C8-C13	110.4
C8-C9-C10	112.5
C9-C10-C11	111.1

F[C@@H]1CC[C@@H](C[C@H]2CC[C@H]3SCS[C@@H]23)C1

bond	length (Å)
F1-C2	1.400
C2-C3	1.528
C3-C4	1.544
C4-C5	1.537
C5-C6	1.520
C6-C7	1.521
C7-C8	1.527
C8-C9	1.535
C9-C10	1.551
C10-S11	1.801
S11-C12	1.796
C12-S13	1.811
S13-C14	1.831
C5-C15	1.528
C15-C2	1.514
C14-C7	1.535
C14-C10	1.542

angle	value (degrees)
F1-C2-C3	108.7
F1-C2-C15	108.2
C3-C2-C15	105.2
C2-C3-C4	105.9
C3-C4-C5	105.7
C4-C5-C6	114.4
C4-C5-C15	102.6
C6-C5-C15	113.9
C5-C6-C7	114.0
C6-C7-C8	114.5
C6-C7-C14	116.1
C8-C7-C14	102.8
C7-C8-C9	104.5
C8-C9-C10	106.0